Computed bond dissociation enthalpies (gas phase, 298.15 K, ±0.5 kcal/mol)

CC(=O)NC1CCC1:

bond	radicals formed	bond dissociation enthalpy (kcal/mol)
C-C	[CH3] + O=[C]NC1CCC1	87.9
C-H	CC(=O)N[C]1CCC1 + [H]	95.0
C-N	C[C]=O + [NH]C1CCC1	95.7
C-N	CC([NH])=O + [CH]1CCC1	98.0
C-H	[CH2]C(=O)NC1CCC1 + [H]	98.4
C-H	CC(=O)NC1[CH]CC1 + [H]	100.7
C-H	CC(=O)NC1C[CH]C1 + [H]	100.8
N-H	CC(=O)[N]C1CCC1 + [H]	106.5

CC(=O)NC1CCC1F:

bond	radicals formed	bond dissociation enthalpy (kcal/mol)
C-C	[CH3] + O=[C]NC1CCC1F	88.3
C-H	CC(=O)N[C]1CCC1F + [H]	95.0
C-N	C[C]=O + [NH]C1CCC1F	95.8
C-N	CC([NH])=O + FC1[CH]CC1	98.6
C-H	[CH2]C(=O)NC1CCC1F + [H]	99.4
C-H	CC(=O)NC1CC[C]1F + [H]	100.3
C-H	CC(=O)NC1C[CH]C1F + [H]	101.7
C-H	CC(=O)NC1[CH]CC1F + [H]	101.7
N-H	CC(=O)[N]C1CCC1F + [H]	106.8
C-F	CC(=O)NC1[CH]CC1 + [F]	116.7

CC(=O)NC1CCC1OC(C)=O:

bond	radicals formed	bond dissociation enthalpy (kcal/mol)
C-C	[CH3] + CC(=O)OC1CCC1N[C]=O	88.5
C-H	CC(=O)N[C]1CCC1OC(C)=O + [H]	93.5
C-O	CC(=O)NC1[CH]CC1 + CC([O])=O	94.8
C-C	CC(=O)NC1CCC1O[C]=O + [CH3]	95.8
C-N	C[C]=O + CC(=O)OC1CCC1[NH]	97.2
C-H	[CH2]C(=O)NC1CCC1OC(C)=O + [H]	98.3
C-H	[CH2]C(=O)OC1CCC1NC(C)=O + [H]	98.5
C-O	CC(=O)NC1CCC1[O] + C[C]=O	98.9
C-H	CC(=O)NC1CC[C]1OC(C)=O + [H]	100.4
C-N	CC([NH])=O + CC(=O)OC1[CH]CC1	101.1
C-H	CC(=O)NC1C[CH]C1OC(C)=O + [H]	101.9
C-H	CC(=O)NC1[CH]CC1OC(C)=O + [H]	102.7
N-H	CC(=O)[N]C1CCC1OC(C)=O + [H]	106.9

CC(C)(C)C1CCC1:

bond	radicals formed	bond dissociation enthalpy (kcal/mol)
C-C	[CH3] + C[C](C)C1CCC1	86.5
C-C	C[C](C)C + [CH]1CCC1	87.1
C-H	CC(C)(C)[C]1CCC1 + [H]	97.8
C-H	CC(C)(C)C1[CH]CC1 + [H]	99.7
C-H	CC(C)(C)C1C[CH]C1 + [H]	99.9
C-H	[CH2]C(C)(C)C1CCC1 + [H]	101.7